**Reaction enthalpies from bond strengths, calculated (gas phase, 298.15 K, bond dissociation enthalpies in kJ/mol, ±2 kJ/mol)**

CCc1cc(=O)[nH]c(=O)[nH]1 + C → CCCc1cc(=O)[nH]c(=O)[nH]1 + [H][H]
Broken: C-H in CCc1cc(=O)[nH]c(=O)[nH]1 426, C-H in C 438
Formed: C-C in CCCc1cc(=O)[nH]c(=O)[nH]1 377, H-H in [H][H] 435
ΔH = 864 - 812 = 52 kJ/mol

NCCC#CCCN + O → NCCC#CCCO + N
Broken: C-N in NCCC#CCCN 365, O-H in O 496
Formed: C-O in NCCC#CCCO 403, N-H in N 449
ΔH = 861 - 852 = 9 kJ/mol